**Reaction thermochemistry (computed, isolated molecules, 298.15 K, ±0.04 eV)**

reaction	type	reaction enthalpy (eV)	Gibbs energy of reaction (eV)
CCc1cc(S(C)(=O)=O)ccc1O + methane (C) = ethane (CC) + Cc1cc(S(C)(=O)=O)ccc1O	exchange of groups with methane	0.104	0.060
CCc1cc(S(C)(=O)=O)ccc1O + nitric acid (O[N+](=O)[O-]) = CCc1cc(S(C)(=O)=O)c([N+](=O)[O-])cc1O + water (O)	nitration of the aromatic ring with nitric acid	-0.983	-0.900
CCc1cc(S(C)(=O)=O)ccc1O + chlorine (ClCl) = CC(Cl)c1cc(S(C)(=O)=O)ccc1O + hydrogen chloride (Cl)	chlorination of a saturated carbon	-1.327	-1.273
CCc1cc(S(C)(=O)=O)ccc1O + chlorine (ClCl) = CCc1cc(S(=O)(=O)CCl)ccc1O + hydrogen chloride (Cl)	chlorination of a saturated carbon	-1.019	-0.985
CCc1cc(S(C)(=O)=O)ccc1O + chlorine (ClCl) = CCc1cc(S(C)(=O)=O)c(Cl)cc1O + hydrogen chloride (Cl)	chlorination of the aromatic ring	-1.102	-1.071
CCc1cc(S(C)(=O)=O)ccc1O + nitric acid (O[N+](=O)[O-]) = CCc1cc(S(C)(=O)=O)cc([N+](=O)[O-])c1O + water (O)	nitration of the aromatic ring with nitric acid	-1.386	-1.299
CCc1cc(S(C)(=O)=O)ccc1O + chlorine (ClCl) = CCc1cc(S(C)(=O)=O)cc(Cl)c1O + hydrogen chloride (Cl)	chlorination of the aromatic ring	-1.305	-1.276
CCc1ccc(Br)cc1-c1ccccc1 + methane (C) = ethane (CC) + Cc1ccc(Br)cc1-c1ccccc1	exchange of groups with methane	0.129	0.068
CCc1ccc(Br)cc1-c1ccccc1 + nitric acid (O[N+](=O)[O-]) = CCc1cc([N+](=O)[O-])c(Br)cc1-c1ccccc1 + water (O)	nitration of the aromatic ring with nitric acid	-1.042	-0.977
CCc1ccc(Br)cc1-c1ccccc1 + nitric acid (O[N+](=O)[O-]) = CCc1ccc(Br)cc1-c1ccc([N+](=O)[O-])cc1 + water (O)	nitration of the aromatic ring with nitric acid	-1.316	-1.246
CCc1ccc(Br)cc1-c1ccccc1 + hydrogen chloride (Cl) = CCc1ccc(Cl)cc1-c1ccccc1 + hydrogen bromide (Br)	exchange of bromine for chlorine	0.049	0.047
CCc1ccc(Br)cc1-c1ccccc1 + chlorine (ClCl) = CC(Cl)c1ccc(Br)cc1-c1ccccc1 + hydrogen chloride (Cl)	chlorination of a saturated carbon	-1.315	-1.275
CCc1ccc(Br)cc1-c1ccccc1 + chlorine (ClCl) = CCc1cc(Cl)c(Br)cc1-c1ccccc1 + hydrogen chloride (Cl)	chlorination of the aromatic ring	-1.195	-1.166
CCc1ccc(Br)cc1-c1ccccc1 + chlorine (ClCl) = CCc1ccc(Br)c(Cl)c1-c1ccccc1 + hydrogen chloride (Cl)	chlorination of the aromatic ring	-1.148	-1.119
CCc1ccc(Br)cc1-c1ccccc1 + chlorine (ClCl) = ClCCc1ccc(Br)cc1-c1ccccc1 + hydrogen chloride (Cl)	chlorination of a saturated carbon	-1.254	-1.221
CCc1ccc(C(=O)O)c(C=O)c1 + methylamine (CN) = CCc1ccc(C(=O)NC)c(C=O)c1 + water (O)	condensation of the acid with methylamine	-0.311	-0.288
CCc1ccc(C(=O)O)c(C=O)c1 + nitric acid (O[N+](=O)[O-]) = CCc1cc(C=O)c(C(=O)O)c([N+](=O)[O-])c1 + water (O)	nitration of the aromatic ring with nitric acid	-1.038	-0.961
CCc1ccc(C(=O)O)c(C=O)c1 + hydroxylamine (NO) = CCc1ccc(C(=O)O)c(C=NO)c1 + water (O)	oxime formation	-0.587	-0.524
CCc1ccc(C(=O)O)c(C=O)c1 + nitric acid (O[N+](=O)[O-]) = CCc1cc(C=O)c(C(=O)O)cc1[N+](=O)[O-] + water (O)	nitration of the aromatic ring with nitric acid	-1.131	-1.053
CCc1ccc(C(=O)O)c(C=O)c1 + chlorine (ClCl) = CCc1cc(C=O)c(C(=O)O)cc1Cl + hydrogen chloride (Cl)	chlorination of the aromatic ring	-1.264	-1.231
CCc1ccc(C(=O)O)c(C=O)c1 + methane (C) = formaldehyde (C=O) + CCc1ccc(C(=O)O)c(C)c1	exchange of groups with methane	0.408	0.362
CCc1ccc(C(=O)O)c(C=O)c1 + hydrogen peroxide (OO) = CCc1ccc(C(=O)O)c(C(=O)O)c1 + water (O)	oxidation of the C(=O)-H group with hydrogen peroxide	-3.661	-3.569
CCc1ccc(C(=O)O)c(C=O)c1 + chlorine (ClCl) = CC(Cl)c1ccc(C(=O)O)c(C=O)c1 + hydrogen chloride (Cl)	chlorination of a saturated carbon	-1.273	-1.232
CCc1ccc(C(=O)OC)cc1S + chlorine (ClCl) = CCc1cc(Cl)c(C(=O)OC)cc1S + hydrogen chloride (Cl)	chlorination of the aromatic ring	-1.038	-1.016
CCc1ccc(C(=O)OC)cc1S + nitric acid (O[N+](=O)[O-]) = CCc1ccc(C(=O)OC)c([N+](=O)[O-])c1S + water (O)	nitration of the aromatic ring with nitric acid	-0.953	-0.874
CCc1ccc(C(=O)OC)cc1S + water (O) = CCc1ccc(C(=O)O)cc1S + methanol (CO)	hydrolysis of the C(=O)-O bond	0.215	0.160
CCc1ccc(C(=O)OC)cc1S + chlorine (ClCl) = COC(=O)c1ccc(C(C)Cl)c(S)c1 + hydrogen chloride (Cl)	chlorination of a saturated carbon	-1.266	-1.211
CCc1ccc(C(=O)OC)cc1S + methane (C) = CCc1ccc(C)cc1S + methyl formate (COC=O)	exchange of groups with methane	0.482	0.345
CCc1ccc(C(=O)OC)cc1S + nitric acid (O[N+](=O)[O-]) = CCc1cc([N+](=O)[O-])c(C(=O)OC)cc1S + water (O)	nitration of the aromatic ring with nitric acid	-1.038	-0.974
CCc1ccc(C(=O)OC)cc1S + chlorine (ClCl) = CCc1c(S)cc(C(=O)OC)cc1Cl + hydrogen chloride (Cl)	chlorination of the aromatic ring	-1.254	-1.222
CCc1ccc(C(=O)OC)cc1S + chlorine (ClCl) = CCc1ccc(C(=O)OCCl)cc1S + hydrogen chloride (Cl)	chlorination of a saturated carbon	-1.222	-1.180
CCc1ccc(NC(C)=O)c(O)c1 + chlorine (ClCl) = CCc1cc(O)c(NC(C)=O)cc1Cl + hydrogen chloride (Cl)	chlorination of the aromatic ring	-1.273	-1.244
CCc1ccc(NC(C)=O)c(O)c1 + chlorine (ClCl) = CCc1ccc(NC(C)=O)c(O)c1Cl + hydrogen chloride (Cl)	chlorination of the aromatic ring	-1.251	-1.240
CCc1ccc(NC(C)=O)c(O)c1 + chlorine (ClCl) = CC(=O)Nc1ccc(C(C)Cl)cc1O + hydrogen chloride (Cl)	chlorination of a saturated carbon	-1.307	-1.266
CCc1ccc(NC(C)=O)c(O)c1 + nitric acid (O[N+](=O)[O-]) = CCc1ccc(NC(C)=O)c(O)c1[N+](=O)[O-] + water (O)	nitration of the aromatic ring with nitric acid	-1.234	-1.154
CCc1ccc(NC(C)=O)c(O)c1 + chlorine (ClCl) = CCc1ccc(NC(=O)CCl)c(O)c1 + hydrogen chloride (Cl)	chlorination of a saturated carbon	-1.087	-1.040
CCc1ccc(NC(C)=O)c(O)c1 + water (O) = acetic acid (CC(=O)O) + CCc1ccc(N)c(O)c1	hydrolysis of the C(=O)-N bond	0.227	0.122
CCc1ccc(NC(C)=O)c(O)c1 + methane (C) = ethane (CC) + CCc1ccc(NC=O)c(O)c1	exchange of groups with methane	0.399	0.387
CCc1ccc(NC(C)=O)c(O)c1 + nitric acid (O[N+](=O)[O-]) = CCc1cc(O)c(NC(C)=O)c([N+](=O)[O-])c1 + water (O)	nitration of the aromatic ring with nitric acid	-1.313	-1.236
CCc1ccc(S(C)(=O)=O)cc1C(N)=O + methane (C) = CCc1ccc(S(C)(=O)=O)cc1C + formamide (NC=O)	exchange of groups with methane	0.313	0.195
CCc1ccc(S(C)(=O)=O)cc1C(N)=O + nitric acid (O[N+](=O)[O-]) = CCc1c(C(N)=O)cc(S(C)(=O)=O)cc1[N+](=O)[O-] + water (O)	nitration of the aromatic ring with nitric acid	-1.051	-0.989
CCc1ccc(S(C)(=O)=O)cc1C(N)=O + water (O) = CCc1ccc(S(C)(=O)=O)cc1C(=O)O + ammonia (N)	hydrolysis of the C(=O)-N bond	0.075	0.092
CCc1ccc(S(C)(=O)=O)cc1C(N)=O + nitric acid (O[N+](=O)[O-]) = CCc1ccc(S(C)(=O)=O)c([N+](=O)[O-])c1C(N)=O + water (O)	nitration of the aromatic ring with nitric acid	-0.882	-0.791
CCc1ccc(S(C)(=O)=O)cc1C(N)=O + chlorine (ClCl) = CCc1c(Cl)cc(S(C)(=O)=O)cc1C(N)=O + hydrogen chloride (Cl)	chlorination of the aromatic ring	-1.217	-1.187
CCc1ccc(S(C)(=O)=O)cc1C(N)=O + chlorine (ClCl) = CS(=O)(=O)c1ccc(CCCl)c(C(N)=O)c1 + hydrogen chloride (Cl)	chlorination of a saturated carbon	-1.273	-1.231
CCc1ccc(S(C)(=O)=O)cc1C(N)=O + chlorine (ClCl) = CCc1ccc(S(=O)(=O)CCl)cc1C(N)=O + hydrogen chloride (Cl)	chlorination of a saturated carbon	-1.000	-0.963
CCc1ccc(S(C)(=O)=O)cc1C(N)=O + methane (C) = ethane (CC) + Cc1ccc(S(C)(=O)=O)cc1C(N)=O	exchange of groups with methane	0.117	0.069